# Molecules in contact (computed, isolated molecules, best geometry found, against the relaxed molecules far apart, ±0.4 kJ/mol)

| pair | interaction energy (kJ/mol) |
| --- | --- |
| [C-]#[N+]CCCl with C#C | -15 |
| CCP with c1cnc[nH]1 | -18 |
| NC[SiH3] with Cl | -39 |
| C[O-] with N | -61 |

13
[C-]#[N+]CCCl and C#C, interaction energy -15 kJ/mol
C 1.787 -1.236 -1.685
N 1.225 -0.282 -1.306
C 0.529 0.839 -0.770
C 0.815 0.942 0.717
Cl -0.142 2.278 1.395
H -0.536 0.695 -0.934
H 0.852 1.739 -1.288
H 0.519 0.031 1.226
H 1.863 1.153 0.906
C -1.406 -1.917 0.094
C -2.056 -1.166 0.775
H -0.822 -2.570 -0.509
H -2.630 -0.506 1.378

19
CCP and c1cnc[nH]1, interaction energy -18 kJ/mol
C 0.081 -0.406 1.867
C 0.633 -1.620 1.128
P -0.641 -2.336 -0.007
H -0.221 0.377 1.172
H 0.833 0.013 2.533
H -0.786 -0.678 2.470
H 0.986 -2.374 1.829
H 1.481 -1.325 0.508
H -1.504 -2.871 0.974
H -0.020 -3.571 -0.288
C -0.988 2.026 -1.116
C 0.115 2.835 -1.103
N 1.238 2.128 -1.469
C 0.810 0.908 -1.698
N -0.530 0.794 -1.511
H -2.023 2.210 -0.894
H 0.167 3.880 -0.854
H 1.419 0.077 -2.010
H -1.049 -0.068 -1.531

12
NC[SiH3] and Cl, interaction energy -39 kJ/mol
N -0.170 1.104 -0.612
C 0.102 -0.334 -0.792
Si 0.852 -1.090 0.761
H 0.659 1.596 -0.303
H -0.458 1.530 -1.483
H 0.760 -0.535 -1.642
H -0.846 -0.833 -0.996
H -0.104 -1.055 1.879
H 2.051 -0.302 1.119
H 1.250 -2.479 0.465
Cl -2.600 1.175 1.180
H -1.495 1.224 0.424